Calculated conformers (isolated molecules, atoms numbered as in the SMILES, hydrogens last, ±0.004 eV):

**CC(=O)N[C@@H]1CO[C@H](C(N)=O)C1**

conformer: shape | ΔE (eV)
- 1: C1-C2-N4-C5 -178°; C2-N4-C5-C6 -72°; O7-C8-C9-N10 28°; C8-C9-N10-H21 -13° | 0.000
- 2: C1-C2-N4-C5 -175°; C2-N4-C5-C6 -73°; O7-C8-C9-N10 28°; C8-C9-N10-H21 -178° | 0.000
- 3: C1-C2-N4-C5 175°; C2-N4-C5-C6 -75°; O7-C8-C9-N10 -6°; C8-C9-N10-H21 170° | 0.054

**OCc1nccc(Br)n1**

- 1: H10-O1-C2-C3 -1°; O1-C2-C3-N4 1°; hydrogen bond O1-H···N4 2.03 Å | 0.000
- 2: H10-O1-C2-C3 -1°; O1-C2-C3-N4 -179°; hydrogen bond O1-H···N9 2.03 Å | 0.010
- 3: H10-O1-C2-C3 179°; O1-C2-C3-N4 90° | 0.216

**C#Cc1n[nH]c(/C=C/Oc2oc(B(O)O)c(CN)c2[C@@H](N)C#C)n1**

- 1: N5-C6-C7-C8 179°; C7-C8-O9-C10 -172°; C8-O9-C10-O11 37°; O11-C12-B13-O14 178°; C12-B13-O14-H29 -180° | 0.000
- 2: N5-C6-C7-C8 -25°; C7-C8-O9-C10 -156°; C8-O9-C10-O11 -134°; O11-C12-B13-O14 6°; C12-B13-O14-H29 -179° | 0.160
- 3: N5-C6-C7-C8 8°; C7-C8-O9-C10 170°; C8-O9-C10-O11 -54°; O11-C12-B13-O14 1°; C12-B13-O14-H29 -1° | 0.176
- 4: N5-C6-C7-C8 178°; C7-C8-O9-C10 176°; C8-O9-C10-O11 -15°; O11-C12-B13-O14 1°; C12-B13-O14-H29 -180° | 0.305

**O[C@@H](/C=C/c1ccccc1)Oc1ccccc1**

- 1: H18-O1-C2-C3 -54°; O1-C2-C3-C4 127°; C3-C4-C5-C6 -172°; O1-C2-O11-C12 75°; C2-O11-C12-C13 166° | 0.000
- 2: H18-O1-C2-C3 -52°; O1-C2-C3-C4 125°; C3-C4-C5-C6 168°; O1-C2-O11-C12 74°; C2-O11-C12-C13 167° | 0.001
- 3: H18-O1-C2-C3 -58°; O1-C2-C3-C4 -16°; C3-C4-C5-C6 13°; O1-C2-O11-C12 73°; C2-O11-C12-C13 171° | 0.007
- 4: H18-O1-C2-C3 -52°; O1-C2-C3-C4 -108°; C3-C4-C5-C6 13°; O1-C2-O11-C12 74°; C2-O11-C12-C13 -13° | 0.034

**O[C@@H](/C=C\c1ccccc1)Oc1ccccc1**

- 1: H18-O1-C2-C3 -47°; O1-C2-C3-C4 -92°; C3-C4-C5-C6 35°; O1-C2-O11-C12 75°; C2-O11-C12-C13 166° | 0.000
- 2: H18-O1-C2-C3 -57°; O1-C2-C3-C4 -139°; C3-C4-C5-C6 -37°; O1-C2-O11-C12 76°; C2-O11-C12-C13 -14° | 0.012
- 3: H18-O1-C2-C3 -58°; O1-C2-C3-C4 -138°; C3-C4-C5-C6 144°; O1-C2-O11-C12 75°; C2-O11-C12-C13 -12° | 0.013
- 4: H18-O1-C2-C3 -50°; O1-C2-C3-C4 39°; C3-C4-C5-C6 -137°; O1-C2-O11-C12 73°; C2-O11-C12-C13 166° | 0.079